Calculated bond dissociation enthalpy by substituent (gas phase, 298.15 K, from a machine-learned potential, ±0.02 eV)

substituent: molecule, product, bond dissociation enthalpy (eV)
carboxy: CCc1ccc(C(=O)O)cc1, CCc1[c]cc(C(=O)O)cc1 + [H], 4.897
cyclopropyl: CCc1ccc(C2CC2)cc1, CCc1[c]cc(C2CC2)cc1 + [H], 4.869
aminomethyl: CCc1ccc(CN)cc1, CCc1[c]cc(CN)cc1 + [H], 4.872
amino: CCc1ccc(N)cc1, CCc1[c]cc(N)cc1 + [H], 4.868
hydroxymethyl: CCc1ccc(CO)cc1, CCc1[c]cc(CO)cc1 + [H], 4.873
methylsulfonyl: CCc1ccc(S(C)(=O)=O)cc1, CCc1[c]cc(S(C)(=O)=O)cc1 + [H], 4.902
ethynyl: C#Cc1ccc(CC)cc1, C#Cc1c[c]c(CC)cc1 + [H], 4.888
ethyl: CCc1ccc(CC)cc1, CCc1[c]cc(CC)cc1 + [H], 4.870
acetoxy: CCc1ccc(OC(C)=O)cc1, CCc1[c]cc(OC(C)=O)cc1 + [H], 4.889
isopropyl: CCc1ccc(C(C)C)cc1, CCc1[c]cc(C(C)C)cc1 + [H], 4.867
methoxycarbonyl: CCc1ccc(C(=O)OC)cc1, CCc1[c]cc(C(=O)OC)cc1 + [H], 4.891
carbamoyl: CCc1ccc(C(N)=O)cc1, CCc1[c]cc(C(N)=O)cc1 + [H], 4.887
hydroxy: CCc1ccc(O)cc1, CCc1[c]cc(O)cc1 + [H], 4.878
acetyl: CCc1ccc(C(C)=O)cc1, CCc1[c]cc(C(C)=O)cc1 + [H], 4.881
chloromethyl: CCc1ccc(CCl)cc1, CCc1[c]cc(CCl)cc1 + [H], 4.887
methylthio: CCc1ccc(SC)cc1, CCc1[c]cc(SC)cc1 + [H], 4.870
acetamido: CCc1ccc(NC(C)=O)cc1, CCc1[c]cc(NC(C)=O)cc1 + [H], 4.875
phenyl: CCc1ccc(-c2ccccc2)cc1, CCc1[c]cc(-c2ccccc2)cc1 + [H], 4.876
bromo: CCc1ccc(Br)cc1, CCc1[c]cc(Br)cc1 + [H], 4.884
chloro: CCc1ccc(Cl)cc1, CCc1[c]cc(Cl)cc1 + [H], 4.887
mercapto: CCc1ccc(S)cc1, CCc1[c]cc(S)cc1 + [H], 4.876
formyl: CCc1ccc(C=O)cc1, CCc1[c]cc(C=O)cc1 + [H], 4.896
H: CCc1ccccc1, CCc1[c]cccc1 + [H], 4.877
methoxy: CCc1ccc(OC)cc1, CCc1[c]cc(OC)cc1 + [H], 4.868
methyl: CCc1ccc(C)cc1, CCc1[c]cc(C)cc1 + [H], 4.870
tert-butyl: CCc1ccc(C(C)(C)C)cc1, CCc1[c]cc(C(C)(C)C)cc1 + [H], 4.862
trifluoromethyl: CCc1ccc(C(F)(F)F)cc1, CCc1[c]cc(C(F)(F)F)cc1 + [H], 4.905
nitro: CCc1ccc([N+](=O)[O-])cc1, CCc1[c]cc([N+](=O)[O-])cc1 + [H], 4.913
dimethylamino: CCc1ccc(N(C)C)cc1, CCc1[c]cc(N(C)C)cc1 + [H], 4.857
benzyl: CCc1ccc(Cc2ccccc2)cc1, CCc1[c]cc(Cc2ccccc2)cc1 + [H], 4.873
cyano: CCc1ccc(C#N)cc1, CCc1[c]cc(C#N)cc1 + [H], 4.908
vinyl: C=Cc1ccc(CC)cc1, C=Cc1c[c]c(CC)cc1 + [H], 4.881
fluoro: CCc1ccc(F)cc1, CCc1[c]cc(F)cc1 + [H], 4.890